## Calculated reaction enthalpies from bond strengths (isolated molecules, 298.15 K, bond dissociation enthalpies in kcal/mol, ±0.4 kcal/mol)

FC=CS + water, O -> OC(S)=CF + hydrogen, [H][H]: ΔH 19.6 kcal/mol
  broken: C-H in FC=CS 107.1, O-H in water, O 118.6
  formed: C-O in OC(S)=CF 102.0, H-H in hydrogen, [H][H] 104.1